Spring of single atoms of C, C25, calculated

Start (Å):
C (2.11, 0.01, 0.09); C (1.75, 1.34, 0.28); C (0.65, 2.24, 0.54); C (-0.80, 1.94, 0.92); C (-1.87, 1.09, 1.07); C (-2.15, -0.15, 1.42); C (-1.67, -1.39, 1.80); C (-0.37, -2.22, 2.01); C (0.98, -2.01, 2.38); C (1.88, -1.01, 2.56); C (2.20, 0.31, 3.00); C (1.42, 1.62, 3.20); C (0.21, 2.16, 3.51); C (-1.02, 1.95, 3.77); C (-1.98, 0.81, 4.07); C (-2.08, -0.49, 4.37); C (-1.37, -1.66, 4.61); C (-0.03, -2.20, 5.06); C (1.24, -1.79, 5.22); C (2.04, -0.62, 5.47); C (2.05, 0.85, 5.90); C (1.21, 1.85, 6.18); C (0.04, 2.07, 6.38); C (-1.48, 1.72, 6.76); C (-2.19, 0.51, 6.96)

Relaxed: C25
Energy released: 2183 kJ/mol, ±2%

Relaxed positions (Å):
C -2.14 1.29 -11.67
C -2.02 1.14 -10.38
C -1.89 1.00 -9.11
C -1.76 0.86 -7.84
C -1.63 0.72 -6.59
C -1.48 0.58 -5.31
C -1.33 0.46 -4.07
C -1.16 0.33 -2.77
C -0.99 0.22 -1.55
C -0.80 0.11 -0.24
C -0.61 0.03 0.97
C -0.40 -0.05 2.28
C -0.19 -0.10 3.50
C 0.04 -0.14 4.81
C 0.28 -0.15 6.02
C 0.53 -0.15 7.32
C 0.77 -0.12 8.54
C 1.04 -0.09 9.83
C 1.29 -0.05 11.05
C 1.56 0.01 12.34
C 1.81 0.07 13.56
C 2.08 0.14 14.84
C 2.33 0.20 16.06
C 2.59 0.28 17.34
C 2.85 0.35 18.60

* * *

Star of single atoms of Al and O, Al10O11

Start (Å):
O (0.08, 7.18, -0.03); Al (-0.61, 5.17, 0.01); O (-1.34, 3.26, 0.09); Al (-1.98, 1.25, 0.08); O (-2.52, -0.67, 0.02); Al (-3.08, -2.63, -0.05); O (-3.83, -4.56, 0.07); Al (-1.83, -4.04, -0.05); O (-0.25, -2.93, -0.08); Al (1.52, -1.75, 0.06); O (3.18, -0.46, 0.03); Al (4.78, 0.74, -0.09); O (6.47, 1.98, 0.01); Al (3.00, 2.20, 0.03); O (1.07, 2.17, -0.05); Al (-2.99, 2.15, -0.19); O (-5.07, 2.18, 0.00); Al (-4.80, 0.78, -0.02); O (1.96, -4.09, 0.04); Al (3.50, -5.27, 0.05); O (3.14, -2.64, 0.07)

Relaxed: Al7O8 and Al3O3
Energy released: 1187 kcal/mol, ±2%

Relaxed positions (Å):
O -2.59 8.19 -0.34
Al -2.48 6.59 -0.29
O -2.35 4.95 -0.23
Al -0.63 1.51 0.09
O -1.36 0.00 0.13
Al -2.81 -0.84 -0.12
O -2.74 -2.52 -0.21
Al -1.50 -3.68 -0.21
O 0.10 -3.19 -0.11
Al 1.75 -2.99 0.03
O 2.33 -1.30 0.20
Al 4.14 -1.11 0.41
O 5.23 -2.32 0.50
Al 2.36 0.48 0.29
O 1.07 1.52 0.20
Al -2.44 3.26 -0.17
O -3.93 2.48 -0.31
Al -4.75 0.98 -0.34
O 2.95 -4.01 0.84
Al 5.00 -4.12 0.38
O 3.07 -3.88 -0.74

Heated to 2200 K, 1.5 ps at each temperature: Al10O11

* * *

Star of single atoms of Al, Cl and H, Al7H7Cl6

Start (Å):
H (-0.63, 4.59, -0.09); Al (-1.10, 2.80, 0.01); Cl (-1.82, 1.10, 0.01); H (-2.31, -0.56, 0.10); Al (-2.76, -2.14, 0.01); Cl (-3.37, -3.98, -0.06); H (-1.64, -3.41, -0.03); Al (-0.19, -2.48, -0.07); Cl (1.33, -1.43, -0.02); H (2.79, -0.51, -0.05); Al (4.19, 0.67, -0.01); Cl (5.63, 1.67, -0.03); H (2.77, 1.90, 0.00); Al (0.83, 1.86, 0.05); Cl (-2.73, 1.94, 0.07); H (-4.51, 1.94, -0.00); Al (-4.27, 0.75, -0.06); Cl (1.55, -3.53, 0.02); H (3.07, -4.65, 0.01); Al (2.83, -2.31, -0.12)

Relaxed: Al3H3Cl3, Al2H2Cl2, AlH2 and AlCl
Energy released: 1657 kcal/mol, ±2%

Relaxed positions (Å):
H 0.26 2.46 -3.19
Al -0.32 1.60 -2.02
Cl -0.65 -0.56 -2.75
H -0.34 -0.23 0.85
Al -2.19 -0.81 0.83
Cl -3.08 0.45 2.29
H -0.97 -4.35 2.25
Al -0.98 -2.88 1.72
Cl 0.79 -1.83 3.04
H 4.13 1.27 0.81
Al 3.08 0.39 0.06
Cl 3.26 -0.19 -1.96
H 0.29 2.11 1.75
Al 0.45 1.31 0.40
Cl -2.60 1.90 -2.00
H -3.78 -0.95 -2.63
Al -2.69 -0.38 -1.65
Cl 0.68 -2.85 -0.05
H 3.02 -1.18 0.92
Al 1.31 -1.06 1.06

Heated to 2200 K, 1.5 ps at each temperature: AlH2Cl, 3 AlHCl, 2 AlCl, AlH and H